Calculated conformers of C=CCC[C@@H](N)c1ccncc1 (gas phase, atoms numbered as in the SMILES, hydrogens last, ±0.4 kJ/mol)

conformer,shape,ΔE (kJ/mol)
1,C1-C2-C3-C4 126°; C2-C3-C4-C5 -64°; C3-C4-C5-N6 179°; C4-C5-N6-H21 -177°; C4-C5-C7-C8 105°,0.0
2,C1-C2-C3-C4 119°; C2-C3-C4-C5 180°; C3-C4-C5-N6 179°; C4-C5-N6-H21 -58°; C4-C5-C7-C8 105°,2.1
3,C1-C2-C3-C4 0°; C2-C3-C4-C5 -179°; C3-C4-C5-N6 179°; C4-C5-N6-H21 -59°; C4-C5-C7-C8 106°,3.1
4,C1-C2-C3-C4 117°; C2-C3-C4-C5 173°; C3-C4-C5-N6 63°; C4-C5-N6-H21 180°; C4-C5-C7-C8 93°,3.4
5,C1-C2-C3-C4 2°; C2-C3-C4-C5 177°; C3-C4-C5-N6 -63°; C4-C5-N6-H21 -56°; C4-C5-C7-C8 79°,4.7